Calculated electron affinities of radicals (isolated molecules, 298.15 K, ±0.5 kcal/mol)

radical	anion	electron affinity (kcal/mol)
CCC1(B([O])O)CCC1	CCC1(B([O-])O)CCC1	71.2
CCC1(C#N)[N]CC1C	CCC1(C#N)[N-]CC1C	33.9
CCC1(C([NH])=O)CC1	CCC1(C([NH-])=O)CC1	66.8
CCC1(COC)C[N]C1	CCC1(COC)C[N-]C1	15.5
CCC12CCCCC1[N]2	CCC12CCCCC1[N-]2	22.7
CCC1C(F)N1B([O])O	CCC1C(F)N1B([O-])O	80.8
CCC1CC([NH])CS1	CCC1CC([NH-])CS1	28.3
CCC1CC([O])CCS1	CCC1CC([O-])CCS1	52.1